Effects of one substituent, calculated (isolated molecules, 298.15 K, from a machine-learned potential, ±3 kJ/mol)

Bond dissociation enthalpy

| substituent | molecule | product | bond dissociation enthalpy (kJ/mol) |
| --- | --- | --- | --- |
| H | CC(=O)Nc1cccc(Cc2ccccc2)c1 | CC(=O)Nc1c[c]cc(Cc2ccccc2)c1 + [H] | 470.2 |
| methyl | CCC(=O)Nc1cccc(Cc2ccccc2)c1 | CCC(=O)Nc1c[c]cc(Cc2ccccc2)c1 + [H] | 470.3 |
| amino | NCC(=O)Nc1cccc(Cc2ccccc2)c1 | NCC(=O)Nc1c[c]cc(Cc2ccccc2)c1 + [H] | 470.3 |
| mercapto | O=C(CS)Nc1cccc(Cc2ccccc2)c1 | O=C(CS)Nc1c[c]cc(Cc2ccccc2)c1 + [H] | 470.6 |
| bromo | O=C(CBr)Nc1cccc(Cc2ccccc2)c1 | O=C(CBr)Nc1c[c]cc(Cc2ccccc2)c1 + [H] | 470.9 |
| chloro | O=C(CCl)Nc1cccc(Cc2ccccc2)c1 | O=C(CCl)Nc1c[c]cc(Cc2ccccc2)c1 + [H] | 471.0 |
| fluoro | O=C(CF)Nc1cccc(Cc2ccccc2)c1 | O=C(CF)Nc1c[c]cc(Cc2ccccc2)c1 + [H] | 471.2 |
| hydroxy | O=C(CO)Nc1cccc(Cc2ccccc2)c1 | O=C(CO)Nc1c[c]cc(Cc2ccccc2)c1 + [H] | 471.9 |

Deprotonation enthalpy

| substituent | molecule | product | deprotonation enthalpy (kJ/mol) |
| --- | --- | --- | --- |
| nitro | CC(=O)NCC(=O)NC[N+](=O)[O-] | CC(=O)N[CH-]C(=O)NC[N+](=O)[O-] | 1481.4 |
| carbamoyl | CC(=O)NCC(=O)NCC(N)=O | CC(=O)N[CH-]C(=O)NCC(N)=O | 1482.4 |
| hydroxy | CC(=O)NCC(=O)NCO | CC(=O)N[CH-]C(=O)NCO | 1495.0 |
| methoxy | COCNC(=O)CNC(C)=O | COCNC(=O)[CH-]NC(C)=O | 1504.7 |
| aminomethyl | CC(=O)NCC(=O)NCCN | CC(=O)N[CH-]C(=O)NCCN | 1517.1 |
| vinyl | C=CCNC(=O)CNC(C)=O | C=CCNC(=O)[CH-]NC(C)=O | 1519.1 |
| dimethylamino | CC(=O)NCC(=O)NCN(C)C | CC(=O)N[CH-]C(=O)NCN(C)C | 1524.7 |
| cyclopropyl | CC(=O)NCC(=O)NCC1CC1 | CC(=O)N[CH-]C(=O)NCC1CC1 | 1525.0 |

Hydrogenation of the C=O bond with [H][H]

| substituent | molecule | product | reaction enthalpy (kJ/mol) |
| --- | --- | --- | --- |
| methylsulfonyl | CC(=O)NCC(=O)c1cccc(S(C)(=O)=O)c1 | CC(=O)NCC(O)c1cccc(S(C)(=O)=O)c1 | -69.3 |
| nitro | CC(=O)NCC(=O)c1cccc([N+](=O)[O-])c1 | CC(=O)NCC(O)c1cccc([N+](=O)[O-])c1 | -68.0 |
| cyano | CC(=O)NCC(=O)c1cccc(C#N)c1 | CC(=O)NCC(O)c1cccc(C#N)c1 | -64.8 |
| methoxycarbonyl | COC(=O)c1cccc(C(=O)CNC(C)=O)c1 | COC(=O)c1cccc(C(O)CNC(C)=O)c1 | -61.3 |
| carboxy | CC(=O)NCC(=O)c1cccc(C(=O)O)c1 | CC(=O)NCC(O)c1cccc(C(=O)O)c1 | -60.4 |
| vinyl | C=Cc1cccc(C(=O)CNC(C)=O)c1 | C=Cc1cccc(C(O)CNC(C)=O)c1 | -59.4 |
| carbamoyl | CC(=O)NCC(=O)c1cccc(C(N)=O)c1 | CC(=O)NCC(O)c1cccc(C(N)=O)c1 | -57.7 |
| methyl | CC(=O)NCC(=O)c1cccc(C)c1 | CC(=O)NCC(O)c1cccc(C)c1 | -57.7 |